Computed reaction energies (gas phase, 298.15 K, ±0.04 eV)

reaction: reaction enthalpy (eV)
OCc1c[nH]c2cc(Cl)ccc12 + C ⇌ CO + Cc1c[nH]c2cc(Cl)ccc12: 0.221
OCc1c[nH]c2cc(Cl)ccc12 ⇌ O=Cc1c[nH]c2cc(Cl)ccc12 + [H][H]: 0.537
OCc1c[nH]c2cc(Cl)ccc12 + ClCl ⇌ OCc1c(Cl)[nH]c2cc(Cl)ccc12 + Cl: -1.199
OCc1c[nH]c2cc(Cl)ccc12 + O[N+](=O)[O-] ⇌ O=[N+]([O-])c1cc2c(CO)c[nH]c2cc1Cl + O: -1.043
OCc1c[nH]c2cc(O)ccc12 + ClCl ⇌ Oc1ccc2c(C(O)Cl)c[nH]c2c1 + Cl: -1.455
OCc1c[nH]c2cc(O)ccc12 + ClCl ⇌ OCc1c[nH]c2cc(O)c(Cl)cc12 + Cl: -1.327
OCc1c[nH]c2cc(O)ccc12 + O[N+](=O)[O-] ⇌ O=[N+]([O-])c1cc2c(CO)c[nH]c2cc1O + O: -1.501
OCc1c[nH]c2cc(O)ccc12 + C ⇌ CO + Cc1c[nH]c2cc(O)ccc12: 0.235
OCc1c[nH]c2cc(S)ccc12 ⇌ O=Cc1c[nH]c2cc(S)ccc12 + [H][H]: 0.530
OCc1c[nH]c2cc(S)ccc12 + ClCl ⇌ OCc1c[nH]c2cc(S)c(Cl)cc12 + Cl: -1.247
OCc1c[nH]c2cc(S)ccc12 + C ⇌ CO + Cc1c[nH]c2cc(S)ccc12: 0.225
OCc1c[nH]c2cc(S)ccc12 + ClCl ⇌ OC(Cl)c1c[nH]c2cc(S)ccc12 + Cl: -1.450
OCc1ccc2c(C(F)(F)F)c[nH]c2c1 + ClCl ⇌ OCc1ccc2c(C(F)(F)F)c[nH]c2c1Cl + Cl: -1.276
OCc1ccc2c(C(F)(F)F)c[nH]c2c1 + O[N+](=O)[O-] ⇌ O=[N+]([O-])c1cc(CO)cc2[nH]cc(C(F)(F)F)c12 + O: -1.078
OCc1ccc2c(C(F)(F)F)c[nH]c2c1 ⇌ O=Cc1ccc2c(C(F)(F)F)c[nH]c2c1 + [H][H]: 0.568
OCc1ccc2c(C(F)(F)F)c[nH]c2c1 + O[N+](=O)[O-] ⇌ O=[N+]([O-])c1c(CO)ccc2c(C(F)(F)F)c[nH]c12 + O: -1.349
OCc1ccc2c(CO)c[nH]c2c1 + ClCl ⇌ OCc1ccc2c(C(O)Cl)c[nH]c2c1 + Cl: -1.476
OCc1ccc2c(CO)c[nH]c2c1 + ClCl ⇌ OCc1c[nH]c2cc(C(O)Cl)ccc12 + Cl: -1.476
OCc1ccc2c(CO)c[nH]c2c1 + O[N+](=O)[O-] ⇌ O=[N+]([O-])c1[nH]c2cc(CO)ccc2c1CO + O: -1.349
OCc1ccc2c(CO)c[nH]c2c1 + C ⇌ CO + Cc1c[nH]c2cc(CO)ccc12: 0.210
OCc1ccc2c(Cc3ccccc3)c[nH]c2c1 + C ⇌ CO + Cc1ccc2c(Cc3ccccc3)c[nH]c2c1: 0.219
OCc1ccc2c(Cc3ccccc3)c[nH]c2c1 + O[N+](=O)[O-] ⇌ O=[N+]([O-])c1ccccc1Cc1c[nH]c2cc(CO)ccc12 + O: -1.278
OCc1ccc2c(Cc3ccccc3)c[nH]c2c1 + O[N+](=O)[O-] ⇌ O=[N+]([O-])c1cccc(Cc2c[nH]c3cc(CO)ccc23)c1 + O: -1.357
OCc1ccc2c(Cc3ccccc3)c[nH]c2c1 ⇌ O=Cc1ccc2c(Cc3ccccc3)c[nH]c2c1 + [H][H]: 0.531
OCc1ccc2c(O)c[nH]c2c1 + O[N+](=O)[O-] ⇌ O=[N+]([O-])c1c(CO)ccc2c(O)c[nH]c12 + O: -1.420
OCc1ccc2c(O)c[nH]c2c1 + C ⇌ CO + Cc1ccc2c(O)c[nH]c2c1: 0.204
OCc1ccc2c(O)c[nH]c2c1 ⇌ O=Cc1ccc2c(O)c[nH]c2c1 + [H][H]: 0.530
OCc1ccc2c(S)c[nH]c2c1 + ClCl ⇌ OC(Cl)c1ccc2c(S)c[nH]c2c1 + Cl: -1.456
OCc1ccc2c(S)c[nH]c2c1 + O[N+](=O)[O-] ⇌ O=[N+]([O-])c1[nH]c2cc(CO)ccc2c1S + O: -1.318
OCc1ccc2c(S)c[nH]c2c1 + ClCl ⇌ OCc1ccc2c(S)c[nH]c2c1Cl + Cl: -1.318
OCc1ccc2c(S)c[nH]c2c1 + ClCl ⇌ OCc1cc(Cl)c2c(S)c[nH]c2c1 + Cl: -1.145
Oc1c[nH]c2cc(C(F)(F)F)ccc12 + O[N+](=O)[O-] ⇌ O=[N+]([O-])c1cc2c(O)c[nH]c2cc1C(F)(F)F + O: -1.000
Oc1c[nH]c2cc(C(F)(F)F)ccc12 + ClCl ⇌ Oc1c[nH]c2cc(C(F)(F)F)c(Cl)cc12 + Cl: -1.109
Oc1c[nH]c2cc(C(F)(F)F)ccc12 + C ⇌ Cc1ccc2c(O)c[nH]c2c1 + FC(F)F: 0.283
Oc1c[nH]c2cc(C(F)(F)F)ccc12 + ClCl ⇌ Oc1c[nH]c2c(Cl)c(C(F)(F)F)ccc12 + Cl: -1.170
Oc1c[nH]c2cc(Cc3ccccc3)ccc12 + C ⇌ Cc1ccc2c(O)c[nH]c2c1 + Cc1ccccc1: 0.124
Oc1c[nH]c2cc(Cc3ccccc3)ccc12 + ClCl ⇌ Oc1c[nH]c2cc(C(Cl)c3ccccc3)ccc12 + Cl: -1.236
Oc1c[nH]c2cc(Cc3ccccc3)ccc12 + ClCl ⇌ Oc1c[nH]c2cc(Cc3cccc(Cl)c3)ccc12 + Cl: -1.284
Oc1c[nH]c2cc(Cc3ccccc3)ccc12 + O[N+](=O)[O-] ⇌ O=[N+]([O-])c1cccc(Cc2ccc3c(O)c[nH]c3c2)c1 + O: -1.346
Oc1c[nH]c2cc(F)ccc12 + ClCl ⇌ Oc1c[nH]c2c(Cl)c(F)ccc12 + Cl: -1.203
Oc1c[nH]c2cc(F)ccc12 + O[N+](=O)[O-] ⇌ O=[N+]([O-])c1c(F)ccc2c(O)c[nH]c12 + O: -1.171
Oc1c[nH]c2cc(F)ccc12 + O[N+](=O)[O-] ⇌ O=[N+]([O-])c1[nH]c2cc(F)ccc2c1O + O: -1.585
Oc1ccc2c(-c3ccccc3)c[nH]c2c1 + O[N+](=O)[O-] ⇌ O=[N+]([O-])c1c(O)ccc2c(-c3ccccc3)c[nH]c12 + O: -1.639
Oc1ccc2c(-c3ccccc3)c[nH]c2c1 + ClCl ⇌ Oc1cc2[nH]cc(-c3ccccc3)c2cc1Cl + Cl: -1.331
Oc1ccc2c(-c3ccccc3)c[nH]c2c1 + ClCl ⇌ Oc1ccc2c(-c3ccc(Cl)cc3)c[nH]c2c1 + Cl: -1.284
Oc1ccc2c(-c3ccccc3)c[nH]c2c1 + O[N+](=O)[O-] ⇌ O=[N+]([O-])c1cccc(-c2c[nH]c3cc(O)ccc23)c1 + O: -1.353